# Calculated bond dissociation enthalpy by substituent (gas phase, 298.15 K, ±2 kJ/mol)

| substituent | molecule | product | bond dissociation enthalpy (kJ/mol) |
| --- | --- | --- | --- |
| H | CC(C)(C)c1ccncn1 | CC(C)(C)c1[c]cncn1 + [H] | 472 |
| methylthio | CSc1nccc(C(C)(C)C)n1 | CSc1nc[c]c(C(C)(C)C)n1 + [H] | 477 |
| mercapto | CC(C)(C)c1ccnc(S)n1 | CC(C)(C)c1[c]cnc(S)n1 + [H] | 477 |
| amino | CC(C)(C)c1ccnc(N)n1 | CC(C)(C)c1[c]cnc(N)n1 + [H] | 479 |
| methoxy | COc1nccc(C(C)(C)C)n1 | COc1nc[c]c(C(C)(C)C)n1 + [H] | 480 |